Relaxed molecules: computed positions (bohr); atoms in the order of the SMILES, hydrogens last

CC(=O)CC[C@H](O)C=O

atom x y z
C1 -5.041 0.731 0.233
C2 -2.455 -0.007 1.152
O3 -2.055 -2.044 2.125
C4 -0.379 1.924 0.796
C5 2.253 0.963 1.422
C6 3.411 -0.667 -0.665
O7 3.477 0.670 -2.954
C8 2.066 -3.159 -1.031
O9 1.249 -3.763 -3.080
H10 -5.531 2.624 0.876
H11 -5.028 0.770 -1.827
H12 -6.434 -0.628 0.881
H13 -0.448 2.637 -1.140
H14 -0.863 3.529 2.002
H15 3.509 2.570 1.694
H16 2.219 -0.115 3.179
H17 5.338 -1.163 -0.072
H18 2.781 -0.462 -4.209
H19 1.924 -4.407 0.616

Bonds of each atom but hydrogen, with their lengths:
C1: C2 2.842, H10 2.058, H11 2.060, H12 2.051
C2: C1 2.842, O3 2.293, C4 2.857
O3: C2 2.293
C4: C2 2.857, C5 2.871, H13 2.064, H14 2.065
C5: C4 2.871, C6 2.890, H15 2.058, H16 2.062
C6: C5 2.890, O7 2.652, C8 2.855, H17 2.076
O7: C6 2.652, H18 1.828
C8: C6 2.855, O9 2.287, H19 2.071
O9: C8 2.287

Double bonds: C2=O3, C8=O9

C6 [C@H]: H17, O7, C8 anticlockwise seen from C5

CC(C)(C)/C=C(/O)CC1CCC1

atom x y z
C1 4.822 2.351 -1.715
C2 4.113 0.826 0.642
C3 2.412 2.412 2.366
C4 6.542 0.241 2.098
C5 2.914 -1.684 -0.066
C6 0.672 -2.133 -1.149
O7 -0.134 -4.551 -1.665
C8 -1.314 -0.286 -1.932
C9 -3.569 -0.253 -0.153
C10 -5.869 1.397 -0.863
C11 -7.581 -0.657 0.304
C12 -5.381 -2.542 -0.050
H13 5.763 4.106 -1.173
H14 6.105 1.271 -2.911
H15 3.167 2.834 -2.840
H16 1.902 1.346 4.052
H17 3.410 4.118 2.957
H18 0.677 2.993 1.428
H19 7.492 1.986 2.646
H20 7.844 -0.863 0.941
H21 6.130 -0.834 3.807
H22 4.055 -3.342 0.356
H23 1.139 -5.716 -1.101
H24 -1.965 -0.817 -3.820
H25 -0.514 1.602 -2.070
H26 -2.944 0.214 1.759
H27 -5.967 3.308 -0.105
H28 -6.093 1.468 -2.911
H29 -9.366 -1.069 -0.626
H30 -7.927 -0.286 2.298
H31 -5.474 -3.463 -1.889
H32 -5.058 -3.967 1.393

Bonds of each atom but hydrogen, with their lengths:
C1: C2 2.895, H13 2.064, H14 2.060, H15 2.059
C2: C1 2.895, C3 2.895, C4 2.892, C5 2.870
C3: C2 2.895, H16 2.059, H17 2.063, H18 2.056
C4: C2 2.892, H19 2.061, H20 2.062, H21 2.061
C5: C2 2.870, C6 2.530, H22 2.056
C6: C5 2.530, O7 2.601, C8 2.823
O7: C6 2.601, H23 1.815
C8: C6 2.823, C9 2.872, H24 2.066, H25 2.055
C9: C8 2.872, C10 2.918, C12 2.921, H26 2.065
C10: C9 2.918, C11 2.917, H27 2.058, H28 2.061
C11: C10 2.917, C12 2.919, H29 2.054, H30 2.058
C12: C9 2.921, C11 2.919, H31 2.059, H32 2.054

Double bond: C5=C6

C5=C6 E: C2 and O7 on opposite sides

O=C(NO)NC(F)(F)F

atom x y z
O1 0.815 3.436 -0.901
C2 -0.204 1.403 -0.881
N3 -2.346 0.938 -2.361
O4 -3.808 -1.153 -1.566
N5 0.646 -0.693 0.400
C6 2.689 -0.529 2.096
F7 2.318 1.135 3.948
F8 2.983 -2.798 3.158
F9 4.821 0.093 0.946
H10 -3.450 2.495 -2.431
H11 -3.904 -2.186 -3.056
H12 -0.558 -2.142 0.646

Bonds of each atom but hydrogen, with their lengths:
O1: C2 2.274
C2: O1 2.274, N3 2.645, N5 2.599
N3: C2 2.645, O4 2.672, H10 1.910
O4: N3 2.672, H11 1.816
N5: C2 2.599, C6 2.660, H12 1.900
C6: N5 2.660, F7 2.517, F8 2.522, F9 2.501
F7: C6 2.517
F8: C6 2.522
F9: C6 2.501

Double bond: O1=C2

CO/C(C[SiH3])=N\CCC(C)=O

atom x y z
C1 3.408 3.631 4.780
O2 2.172 1.483 3.739
C3 1.449 1.536 1.275
C4 1.885 3.845 -0.294
Si5 0.632 3.326 -3.580
N6 0.386 -0.374 0.293
C7 -0.041 -2.585 1.876
C8 -1.154 -4.685 0.261
C9 -3.691 -3.857 -0.792
C10 -3.905 -3.584 -3.608
O11 -5.436 -3.406 0.621
H12 3.797 3.148 6.734
H13 2.204 5.297 4.718
H14 5.180 4.020 3.810
H15 3.895 4.310 -0.378
H16 0.952 5.483 0.549
H17 -2.116 2.900 -3.567
H18 1.142 5.683 -5.001
H19 1.963 1.249 -4.864
H20 1.721 -3.207 2.755
H21 -1.359 -2.121 3.394
H22 0.149 -5.166 -1.258
H23 -1.470 -6.358 1.424
H24 -3.475 -5.383 -4.518
H25 -2.497 -2.222 -4.245
H26 -5.790 -2.961 -4.124

Bonds of each atom but hydrogen, with their lengths:
C1: O2 2.688, H12 2.050, H13 2.056, H14 2.057
O2: C1 2.688, C3 2.568
C3: O2 2.568, C4 2.825, N6 2.396
C4: C3 2.825, Si5 3.555, H15 2.065, H16 2.065
Si5: C4 3.555, H17 2.781, H18 2.799, H19 2.781
N6: C3 2.396, C7 2.753
C7: N6 2.753, C8 2.873, H20 2.065, H21 2.063
C8: C7 2.873, C9 2.869, H22 2.058, H23 2.062
C9: C8 2.869, C10 2.837, O11 2.290
C10: C9 2.837, H24 2.061, H25 2.060, H26 2.051
O11: C9 2.290

Double bonds: C3=N6, C9=O11

C3=N6 Z: O2 and C7 on the same side

CN(C)[C@H](N)CF

atom x y z
C1 0.457 -2.507 -2.617
N2 0.855 -0.125 -1.312
C3 -0.657 1.851 -2.492
C4 0.456 -0.392 1.388
N5 -2.196 -0.724 2.084
C6 1.472 1.903 2.757
F7 1.348 1.459 5.348
H8 1.047 -2.312 -4.579
H9 1.597 -3.979 -1.743
H10 -1.533 -3.109 -2.615
H11 -2.688 1.475 -2.384
H12 -0.291 3.672 -1.615
H13 -0.107 1.988 -4.471
H14 1.628 -1.997 1.971
H15 -2.786 -2.494 1.673
H16 -2.384 -0.510 3.977
H17 3.437 2.221 2.247
H18 0.344 3.580 2.379

Bonds of each atom but hydrogen, with their lengths:
C1: N2 2.745, H8 2.058, H9 2.057, H10 2.079
N2: C1 2.745, C3 2.754, C4 2.742
C3: N2 2.754, H11 2.068, H12 2.054, H13 2.059
C4: N2 2.742, N5 2.762, C6 2.859, H14 2.071
N5: C4 2.762, H15 1.910, H16 1.914
C6: C4 2.859, F7 2.632, H17 2.055, H18 2.056
F7: C6 2.632

C4 [C@H]: H14, N5, C6 anticlockwise seen from N2

CC(=O)N/C=C(\C1CC1)P(C)C

atom x y z
C1 1.232 7.570 -1.963
C2 1.000 4.884 -2.884
O3 1.304 4.309 -5.085
N4 0.438 3.136 -1.054
C5 0.156 0.574 -1.587
C6 -0.384 -1.163 0.181
C7 -0.672 -0.429 2.892
C8 -2.715 1.405 3.694
C9 -2.908 -1.337 4.394
P10 -0.889 -4.479 -0.558
C11 0.415 -4.707 -3.758
C12 1.766 -5.835 1.234
H13 0.780 7.786 0.031
H14 -0.020 8.755 -3.082
H15 3.159 8.206 -2.292
H16 0.163 3.715 0.732
H17 0.412 0.147 -3.564
H18 1.082 -0.302 3.944
H19 -2.292 2.743 5.177
H20 -3.972 2.084 2.236
H21 -4.290 -2.460 3.400
H22 -2.607 -1.849 6.343
H23 2.282 -3.846 -3.908
H24 -0.854 -3.825 -5.115
H25 0.555 -6.705 -4.241
H26 3.562 -4.984 0.690
H27 1.456 -5.534 3.247
H28 1.845 -7.865 0.901

Bonds of each atom but hydrogen, with their lengths:
C1: C2 2.849, H13 2.056, H14 2.055, H15 2.056
C2: C1 2.849, O3 2.295, N4 2.592
O3: C2 2.295
N4: C2 2.592, C5 2.632, H16 1.898
C5: N4 2.632, C6 2.537, H17 2.039
C6: C5 2.537, C7 2.823, P10 3.435
C7: C6 2.823, C8 2.860, C9 2.843, H18 2.049
C8: C7 2.860, C9 2.837, H19 2.042, H20 2.041
C9: C7 2.843, C8 2.837, H21 2.039, H22 2.037
P10: C6 3.435, C11 3.463, C12 3.478
C11: P10 3.463, H23 2.061, H24 2.057, H25 2.060
C12: P10 3.478, H26 2.061, H27 2.059, H28 2.059

Double bonds: C2=O3, C5=C6

C5=C6 E: N4 and P10 on opposite sides

ClCCc1ccccc1

atom x y z
Cl1 7.653 -0.572 -1.622
C2 4.640 0.111 -0.256
C3 2.517 -1.022 -1.819
C4 0.004 -0.409 -0.638
C5 -1.051 -2.006 1.175
C6 -3.331 -1.401 2.333
C7 -4.584 0.818 1.694
C8 -3.549 2.423 -0.110
C9 -1.269 1.812 -1.264
H10 4.482 2.154 -0.150
H11 4.658 -0.661 1.646
H12 2.616 -0.269 -3.735
H13 2.782 -3.062 -1.937
H14 -0.086 -3.741 1.667
H15 -4.130 -2.664 3.725
H16 -6.359 1.286 2.588
H17 -4.519 4.144 -0.626
H18 -0.475 3.060 -2.676

Bonds of each atom but hydrogen, with their lengths:
Cl1: C2 3.378
C2: Cl1 3.378, C3 2.869, H10 2.052, H11 2.053
C3: C2 2.869, C4 2.844, H12 2.061, H13 2.061
C4: C3 2.844, C5 2.636, C9 2.635
C5: C4 2.636, C6 2.628, H14 2.045
C6: C5 2.628, C7 2.627, H15 2.042
C7: C6 2.627, C8 2.627, H16 2.042
C8: C7 2.627, C9 2.627, H17 2.042
C9: C4 2.635, C8 2.627, H18 2.045

Aromatic bonds: C4:C5, C4:C9, C5:C6, C6:C7, C7:C8, C8:C9

C/C=C\[C@H]1C[C@H]1c1ccc([N+](=O)[O-])cc1

atom x y z
C1 1.242 2.599 -7.226
C2 -0.409 0.934 -5.646
C3 -1.135 1.329 -3.257
C4 -0.476 3.510 -1.656
C5 -2.290 4.308 0.396
C6 0.152 3.080 1.117
C7 0.234 0.472 2.164
C8 2.227 -1.132 1.506
C9 2.372 -3.567 2.462
C10 0.489 -4.381 4.096
N11 0.619 -6.955 5.113
O12 -1.078 -7.639 6.525
O13 2.418 -8.265 4.492
C14 -1.510 -2.845 4.795
C15 -1.622 -0.412 3.815
H16 1.768 4.338 -6.265
H17 2.974 1.612 -7.747
H18 0.289 3.106 -8.982
H19 -1.070 -0.782 -6.549
H20 -2.322 -0.089 -2.374
H21 0.581 5.010 -2.549
H22 -2.526 6.299 0.761
H23 -3.988 3.189 0.572
H24 1.602 4.323 1.854
H25 3.657 -0.467 0.206
H26 3.891 -4.832 1.964
H27 -2.928 -3.554 6.074
H28 -3.165 0.819 4.343

Bonds of each atom but hydrogen, with their lengths:
C1: C2 2.827, H16 2.055, H17 2.060, H18 2.061
C2: C1 2.827, C3 2.528, H19 2.049
C3: C2 2.528, C4 2.785, H20 2.049
C4: C3 2.785, C5 2.853, C6 2.876, H21 2.041
C5: C4 2.853, C6 2.827, H22 2.038, H23 2.041
C6: C4 2.876, C5 2.827, C7 2.812, H24 2.047
C7: C6 2.812, C8 2.642, C15 2.637
C8: C7 2.642, C9 2.620, H25 2.044
C9: C8 2.620, C10 2.623, H26 2.039
C10: C9 2.623, N11 2.771, C14 2.616
N11: C10 2.771, O12 2.311, O13 2.310
O12: N11 2.311
O13: N11 2.310
C14: C10 2.616, C15 2.625, H27 2.037
C15: C7 2.637, C14 2.625, H28 2.043

Double bonds: C2=C3, N11=O12
Aromatic bonds: C7:C8, C7:C15, C8:C9, C9:C10, C10:C14, C14:C15

C2=C3 Z: C1 and C4 on the same side